## Vibrations (calculated, gas phase, harmonic)

### CP(C)[C@H]1CS[C@@H]2CCNC[C@]2(O[C@@H](C(=O)O)c2ncno2)C1, C14H22N3O4PS

Harmonic vibrations (cm^-1): 12, 20, 32, 39, 55, 61, 87, 94, 124, 132, 144, 170, 180, 198, 204, 215, 219, 247, 255, 271, 282, 314, 325, 351, 354, 379, 386, 417, 434, 471, 504, 526, 546, 574, 626, 642, 650, 682, 693, 727, 744, 751, 765, 791, 798, 829, 836, 852, 855, 869, 880, 889, 912, 914, 921, 924, 955, 964, 972, 976, 998, 1014, 1030, 1035, 1079, 1105, 1116, 1136, 1146, 1164, 1169, 1183, 1192, 1201, 1215, 1222, 1239, 1256, 1264, 1274, 1279, 1316, 1322, 1331, 1333, 1339, 1349, 1366, 1375, 1381, 1388, 1394, 1399, 1404, 1464, 1466, 1473, 1480, 1483, 1484, 1485, 1492, 1498, 1513, 1536, 1628, 1839, 3005, 3025, 3028, 3031, 3032, 3037, 3040, 3042, 3044, 3047, 3059, 3088, 3091, 3103, 3110, 3116, 3119, 3123, 3123, 3273, 3495, 3771
Zero-point energy: 229.7 kcal/mol
Entropy at 298.15 K (vibrations below 60 cm^-1 counted as 60): 667.4 J/(mol K)
Rotational constants (GHz): 0.269, 0.201, 0.131

### CP(C)[C@H]1CS[C@H]2N[C@@H]12, C6H12NPS

Harmonic vibrations (cm^-1): 55, 90, 129, 200, 210, 217, 234, 272, 295, 356, 388, 528, 604, 686, 716, 729, 742, 790, 816, 828, 843, 879, 893, 937, 966, 971, 1014, 1079, 1096, 1126, 1141, 1165, 1207, 1263, 1270, 1312, 1316, 1330, 1333, 1390, 1467, 1469, 1477, 1483, 1496, 3016, 3023, 3026, 3054, 3112, 3113, 3123, 3127, 3130, 3166, 3191, 3497
Zero-point energy: 109.2 kcal/mol
Entropy at 298.15 K (vibrations below 60 cm^-1 counted as 60): 416.9 J/(mol K)
Rotational constants (GHz): 2.313, 0.792, 0.652

### CP(C)[C@H]1CS[C@@H]2N[C@@H]21, C6H12NPS

Harmonic vibrations (cm^-1): 53, 107, 169, 173, 202, 217, 245, 285, 322, 351, 415, 526, 637, 665, 704, 721, 727, 770, 812, 828, 850, 879, 920, 933, 958, 971, 1022, 1032, 1108, 1127, 1146, 1178, 1225, 1257, 1269, 1290, 1318, 1322, 1335, 1386, 1465, 1469, 1479, 1480, 1499, 3026, 3029, 3034, 3066, 3114, 3117, 3120, 3124, 3138, 3170, 3188, 3498
Zero-point energy: 109.3 kcal/mol
Entropy at 298.15 K (vibrations below 60 cm^-1 counted as 60): 412.5 J/(mol K)
Rotational constants (GHz): 2.034, 0.891, 0.806

### CP(C)[C@H]1CSC[C@H](Cl)C[C@@H]2OCOC[C@H]12, C11H20ClO2PS

Harmonic vibrations (cm^-1): 44, 47, 80, 93, 106, 146, 170, 175, 182, 198, 212, 239, 271, 282, 310, 325, 332, 345, 382, 394, 399, 426, 433, 502, 555, 621, 685, 701, 716, 726, 739, 769, 791, 820, 844, 848, 875, 886, 917, 927, 960, 974, 986, 999, 1008, 1044, 1078, 1090, 1106, 1124, 1152, 1170, 1177, 1190, 1207, 1224, 1248, 1268, 1270, 1284, 1298, 1311, 1319, 1324, 1332, 1340, 1344, 1367, 1381, 1387, 1410, 1427, 1444, 1463, 1464, 1472, 1479, 1483, 1494, 1497, 1510, 1523, 2951, 2956, 2985, 3022, 3025, 3029, 3036, 3061, 3069, 3071, 3104, 3107, 3108, 3112, 3116, 3123, 3126, 3137, 3150, 3173
Zero-point energy: 191.0 kcal/mol
Entropy at 298.15 K (vibrations below 60 cm^-1 counted as 60): 548.4 J/(mol K)
Rotational constants (GHz): 0.522, 0.301, 0.212